Weakest bonds of unstable molecules (calculated, isolated molecules, 298.15 K, ±2 kJ/mol):

molecule	weakest bond	bond dissociation enthalpy (kJ/mol)
CC(=O)OOC(=O)CC1CO1	O-O	150
COC(=O)CC=CCN[N+](=O)[O-]	N-N	222
COOC(C)CNC(C)=O	O-O	164
CP(C)C=CCOO	O-O	192
C#CCOOC	O-O	165
C#CCc1cccc(C(=O)OO)c1	O-O	190
CCC(C)C(=O)OO	O-O	195
CCCC(=O)OOC(C)=O	O-O	149
CC(=O)OOCc1ccncc1	O-O	153